A relaxed molecule, computed positions (Å). Atoms in the order of the SMILES, hydrogens last

# O=C(O)CCC(=S)OCC1CC1

Bonds of each atom but hydrogen, with their lengths:
O1: C2 1.204
C2: O1 1.204, O3 1.348, C4 1.502
O3: C2 1.348, H13 0.965
C4: C2 1.502, C5 1.521, H14 1.089, H15 1.090
C5: C4 1.521, C6 1.509, H16 1.092, H17 1.087
C6: C5 1.509, S7 1.629, O8 1.329
S7: C6 1.629
O8: C6 1.329, C9 1.440
C9: O8 1.440, C10 1.489, H18 1.090, H19 1.092
C10: C9 1.489, C11 1.501, C12 1.504, H20 1.081
C11: C10 1.501, C12 1.503, H21 1.079, H22 1.080
C12: C10 1.504, C11 1.503, H23 1.078, H24 1.080

Angles: O1–C2–O3 123°, O1–C2–C4 126°, O3–C2–C4 112°, C2–C4–C5 112°, C4–C5–C6 114°, C5–C6–S7 124°, C5–C6–O8 111°, S7–C6–O8 126°, C6–O8–C9 118°, O8–C9–C10 107°, C9–C10–C11 118°, C9–C10–C12 118°, C11–C10–C12 60°, C10–C11–C12 60°, C10–C12–C11 60°

atom,x (Å),y (Å),z (Å)
O1,-2.305,-0.320,-1.102
C2,-2.395,-0.383,0.097
O3,-3.026,0.557,0.829
C4,-1.853,-1.485,0.962
C5,-1.019,-2.483,0.174
C6,0.179,-1.885,-0.521
S7,0.911,-2.568,-1.806
O8,0.557,-0.762,0.080
C9,1.655,-0.020,-0.484
C10,1.794,1.235,0.306
C11,0.826,2.352,0.045
C12,2.252,2.473,-0.414
H13,-3.357,1.212,0.202
H14,-1.284,-1.025,1.769
H15,-2.703,-1.987,1.424
H16,-0.649,-3.254,0.853
H17,-1.617,-2.983,-0.583
H18,2.547,-0.645,-0.451
H19,1.423,0.186,-1.531
H20,2.132,1.110,1.325
H21,0.511,2.952,0.885
H22,0.069,2.180,-0.706
H23,2.902,3.150,0.117
H24,2.447,2.390,-1.473